Tautomers (calculated, gas phase, 298.15 K, ±0.02 eV)

tautomer A,tautomer B,ΔH (A to B) (eV),ΔG (A to B) (eV),B at equilibrium (%)
N=c1ccc(-c2ccccc2)n[nH]1,Nc1ccc(-c2ccccc2)nn1,-0.378,-0.377,>99
N=c1ccc(Br)n[nH]1,Nc1ccc(Br)nn1,-0.407,-0.403,>99